Conformers (computed, isolated molecules, atoms numbered as in the SMILES, hydrogens last, ±0.1 kcal/mol)

O=S(=O)(N[C@]12CCN[C@H]1CNCN2)c1ccccc1

conformer: shape, relative energy (kcal/mol)
- 1: O1-S2-N4-C5 -173°; S2-N4-C5-C6 77°; O1-S2-C14-C15 -147°; N4 on C5 axial; C6 on C5 equatorial; N8 on C9 axial, 0.00
- 2: O1-S2-N4-C5 -172°; S2-N4-C5-C6 -59°; O1-S2-C14-C15 -41°; N4 on C5 axial; C6 on C5 equatorial; N8 on C9 axial; hydrogen bond N13-H···O3 2.23 Å, 0.61
- 3: O1-S2-N4-C5 155°; S2-N4-C5-C6 166°; O1-S2-C14-C15 59°; N4 on C5 equatorial; C6 on C5 axial; N8 on C9 equatorial; hydrogen bond N13-H···O3 2.22 Å, 2.13
- 4: O1-S2-N4-C5 74°; S2-N4-C5-C6 67°; O1-S2-C14-C15 -143°; N4 on C5 axial; C6 on C5 equatorial; N8 on C9 axial, 2.53
- 5: O1-S2-N4-C5 158°; S2-N4-C5-C6 -66°; O1-S2-C14-C15 -143°; N4 on C5 equatorial; C6 on C5 axial; N8 on C9 equatorial, 2.83

O=S(=O)(N[C@]12CCNCC[C@H]1CC2)[C@]12CCC[C@H]1NCC2

- 1: O1-S2-N4-C5 -33°; S2-N4-C5-C6 -60°; O1-S2-C14-C15 -48°; hydrogen bond N4-H···N8 2.05 Å, 0.00
- 2: O1-S2-N4-C5 -130°; S2-N4-C5-C6 -174°; O1-S2-C14-C15 -176°; hydrogen bond N4-H···N8 2.03 Å, 3.76
- 3: O1-S2-N4-C5 13°; S2-N4-C5-C6 62°; O1-S2-C14-C15 161°, 4.56
- 4: O1-S2-N4-C5 105°; S2-N4-C5-C6 -62°; O1-S2-C14-C15 178°, 5.35
- 5: O1-S2-N4-C5 110°; S2-N4-C5-C6 -60°; O1-S2-C14-C15 179°, 5.54

O=S(=O)(N[C@]12CCNCC[C@H]1CC2)[C@@]12CCC[C@H]1NCC2

- 1: O1-S2-N4-C5 -32°; S2-N4-C5-C6 -60°; O1-S2-C14-C15 -38°; hydrogen bond N4-H···N8 2.05 Å; hydrogen bond N19-H···O3 2.25 Å, 0.00
- 2: O1-S2-N4-C5 -129°; S2-N4-C5-C6 -172°; O1-S2-C14-C15 -36°; hydrogen bond N4-H···N8 2.02 Å; hydrogen bond N19-H···O3 2.25 Å, 2.06
- 3: O1-S2-N4-C5 -112°; S2-N4-C5-C6 -87°; O1-S2-C14-C15 -48°, 3.87
- 4: O1-S2-N4-C5 -136°; S2-N4-C5-C6 105°; O1-S2-C14-C15 -35°; hydrogen bond N19-H···O3 2.25 Å, 5.83
- 5: O1-S2-N4-C5 54°; S2-N4-C5-C6 170°; O1-S2-C14-C15 -48°; hydrogen bond N4-H···N19 1.93 Å, 6.37